## Deprotonation enthalpy by substituent, computed (gas phase, 298.15 K, machine-learned potential, ±2 kJ/mol)

substituent: molecule, product, deprotonation enthalpy (kJ/mol)
acetyl: CC(=O)CC(O)CN(C)C, CC(=O)[CH-]C(O)CN(C)C, 1497.0
carbamoyl: CN(C)CC(O)CC(N)=O, CN(C)CC(O)[CH-]C(N)=O, 1536.5
cyano: CN(C)CC(O)CC#N, CN(C)CC(O)[CH-]C#N, 1532.6
carboxy: CN(C)CC(O)CC(=O)O, CN(C)CC(O)[CH-]C(=O)O, 1507.9
formyl: CN(C)CC(O)CC=O, CN(C)CC(O)[CH-]C=O, 1485.3